# Interaction energies (calculated, gas phase, molecules kept rigid in the shapes that they have in contact, zero with the same shapes far apart, machine-learned potential, ±0.1 kcal/mol)

## NC1=CC1 and chloroform (ClC(Cl)Cl), N···Cl

distance (Å)	energy (kcal/mol)
3.09	-3.2
3.29	-4.8
3.49	-5.2
3.69	-4.9
3.89	-4.4
4.19	-3.5
4.49	-2.7
4.99	-1.7
5.49	-1.0
6.49	-0.4
7.49	-0.2
9.49	-0.1

## formaldehyde (C=O) and toluene (Cc1ccccc1), C···C

distance (Å)	energy (kcal/mol)
2.88	-1.7
3.08	-3.1
3.28	-3.4
3.48	-3.2
3.68	-2.8
3.98	-2.2
4.28	-1.7
4.78	-1.1
5.28	-0.7
6.28	-0.3
7.28	-0.2
9.28	-0.1